**Heats of reaction (calculated, isolated molecules, 298.15 K, ±0.5 to 1.1 kcal/mol)**

| reaction | type | heat of reaction (kcal/mol) | ΔG (kcal/mol) | log10 K |
| --- | --- | --- | --- | --- |
| COCC(=O)Nc1cccc(C(=O)O)c1 + methanol (CO) -> COCC(=O)Nc1cccc(C(=O)OC)c1 + water (O) | esterification with methanol | -4.9 | -3.7 | 2.7 |
| COCC(=O)Nc1cccc(C(=O)O)c1 + chlorine (ClCl) -> COC(Cl)C(=O)Nc1cccc(C(=O)O)c1 + hydrogen chloride (Cl) | chlorination of a saturated carbon | -29.8 | -28.7 | 21.0 |
| COCC(=O)Nc1cccc(C(=O)O)c1 + methane (C) -> CC(=O)Nc1cccc(C(=O)O)c1 + dimethyl ether (COC) | exchange of groups with methane | 6.2 | 4.0 | -2.9 |
| COCC(=O)Nc1cccc(C(=O)O)c1 + chlorine (ClCl) -> COCC(=O)Nc1cc(C(=O)O)ccc1Cl + hydrogen chloride (Cl) | chlorination of the aromatic ring | -28.5 | -27.4 | 20.1 |
| COCC(=O)Nc1cccc(C(=O)O)c1 + chlorine (ClCl) -> COCC(=O)Nc1ccc(Cl)c(C(=O)O)c1 + hydrogen chloride (Cl) | chlorination of the aromatic ring | -22.9 | -22.3 | 16.3 |
| COCC(=O)Nc1cccc(C(=O)O)c1 + methylamine (CN) -> CNC(=O)c1cccc(NC(=O)COC)c1 + water (O) | condensation of the acid with methylamine | -6.2 | -5.7 | 4.2 |
| COCC(=O)Nc1cccc(C(=O)O)c1 + chlorine (ClCl) -> O=C(COCCl)Nc1cccc(C(=O)O)c1 + hydrogen chloride (Cl) | chlorination of a saturated carbon | -30.8 | -29.6 | 21.7 |
| COCC(=O)Nc1cccc(C(=O)O)c1 + nitric acid (O[N+](=O)[O-]) -> COCC(=O)Nc1cccc(C(=O)O)c1[N+](=O)[O-] + water (O) | nitration of the aromatic ring with nitric acid | -21.8 | -19.8 | 14.5 |
| CC(=O)NC(F)Cl + methane (C) -> ethane (CC) + O=CNC(F)Cl | exchange of groups with methane | 9.7 | 9.7 | -7.1 |
| CC(=O)NC(F)Cl + water (O) -> CC(=O)NC(O)F + hydrogen chloride (Cl) | exchange of chlorine for hydroxyl | -6.7 | -5.3 | 3.9 |
| CC(=O)NC(F)Cl + water (O) -> acetic acid (CC(=O)O) + NC(F)Cl | hydrolysis of the C(=O)-N bond | 0.1 | -0.7 | 0.5 |
| CC(=O)NC(F)Cl + chlorine (ClCl) -> CC(=O)NC(F)(Cl)Cl + hydrogen chloride (Cl) | chlorination of a saturated carbon | -21.4 | -19.7 | 14.5 |
| CC(=O)NC(F)Cl + chlorine (ClCl) -> O=C(CCl)NC(F)Cl + hydrogen chloride (Cl) | chlorination of a saturated carbon | -25.7 | -24.5 | 18.0 |
| ONC1CCNCC1 + chlorine (ClCl) -> ONC1(Cl)CCNCC1 + hydrogen chloride (Cl) | chlorination of a saturated carbon | -35.8 | -34.4 | 25.2 |
| ONC1CCNCC1 + chlorine (ClCl) -> ONC1CCNC(Cl)C1 + hydrogen chloride (Cl) | chlorination of a saturated carbon | -36.7 | -36.1 | 26.5 |
| C=CCOP(=O)(O)O + chlorine (ClCl) -> C=CC(Cl)OP(=O)(O)O + hydrogen chloride (Cl) | chlorination of a saturated carbon | -30.7 | -29.6 | 21.7 |
| C=CCOP(=O)(O)O + methane (C) -> ethylene (C=C) + CCOP(=O)(O)O | exchange of groups with methane | 3.3 | 2.1 | -1.5 |
| C=CCOP(=O)(O)O + water (O) -> allyl alcohol (C=CCO) + phosphoric acid (O=P(O)(O)O) | hydrolysis of the phosphate | 2.6 | 1.7 | -1.3 |
| C=CCOP(=O)(O)O + methane (C) -> propene (C=CC) + methyl phosphate (COP(=O)(O)O) | exchange of groups with methane | 4.0 | 1.6 | -1.2 |
| C=CCOP(=O)(O)O + hydrogen chloride (Cl) -> O=P(O)(O)OCCCCl | addition of hydrogen chloride to the C=C bond | -16.0 | -4.8 | 3.5 |
| C=CCOP(=O)(O)O + water (O) -> O=P(O)(O)OCCCO | addition of water to the C=C bond | -14.4 | -2.0 | 1.4 |
| C=CCOP(=O)(O)O + bromine (BrBr) -> O=P(O)(O)OCC(Br)CBr | addition of bromine to the C=C bond | -29.3 | -17.4 | 12.7 |
| C=CCOP(=O)(O)O + hydrogen bromide (Br) -> CC(Br)COP(=O)(O)O | addition of hydrogen bromide to the C=C bond | -20.4 | -8.7 | 6.4 |
| Nc1ccc(C2CC3CCCC2C3)cc1 + chlorine (ClCl) -> Nc1ccc(C2C3CCCC(C3)C2Cl)cc1 + hydrogen chloride (Cl) | chlorination of a saturated carbon | -31.4 | -30.8 | 22.5 |
| Nc1ccc(C2CC3CCCC2C3)cc1 + chlorine (ClCl) -> Nc1ccc(C2CC3CCCC2C3)cc1Cl + hydrogen chloride (Cl) | chlorination of the aromatic ring | -31.0 | -30.2 | 22.2 |
| Nc1ccc(C2CC3CCCC2C3)cc1 + chlorine (ClCl) -> Nc1ccc(C2(Cl)CC3CCCC2C3)cc1 + hydrogen chloride (Cl) | chlorination of a saturated carbon | -31.3 | -30.3 | 22.2 |
| Nc1ccc(C2CC3CCCC2C3)cc1 + nitric acid (O[N+](=O)[O-]) -> Nc1ccc(C2CC3CCCC2C3)c([N+](=O)[O-])c1 + water (O) | nitration of the aromatic ring with nitric acid | -28.8 | -27.1 | 19.9 |
| Nc1ccc(C2CC3CCCC2C3)cc1 + nitric acid (O[N+](=O)[O-]) -> Nc1ccc(C2CC3CCCC2C3)cc1[N+](=O)[O-] + water (O) | nitration of the aromatic ring with nitric acid | -32.7 | -30.9 | 22.6 |
| Nc1ccc(C2CC3CCCC2C3)cc1 + chlorine (ClCl) -> Nc1ccc(C2CC3CCCC2C3)c(Cl)c1 + hydrogen chloride (Cl) | chlorination of the aromatic ring | -30.2 | -29.4 | 21.6 |
| C[Si](C)(C)COS(C)(=O)=O + chlorine (ClCl) -> C[Si](C)(C)C(Cl)OS(C)(=O)=O + hydrogen chloride (Cl) | chlorination of a saturated carbon | -31.3 | -30.1 | 22.1 |
| C[Si](C)(C)COS(C)(=O)=O + ammonia (N) -> C[Si](C)(C)CN + CS(=O)(=O)O | exchange of methylsulfonyloxy for amino | 2.2 | 0.6 | -0.5 |
| C[Si](C)(C)COS(C)(=O)=O + water (O) -> CS(=O)(=O)O + C[Si](C)(C)CO | hydrolysis of the sulfonate or sulfate | 6.5 | 4.6 | -3.4 |
| C[Si](C)(C)COS(C)(=O)=O + chlorine (ClCl) -> C[Si](C)(CCl)COS(C)(=O)=O + hydrogen chloride (Cl) | chlorination of a saturated carbon | -25.0 | -24.4 | 17.9 |
| CC=Cc1ccccc1 + 1,3-butadiene (C=CC=C) -> CC1CC=CCC1c1ccccc1 | Diels-Alder reaction with 1,3-butadiene | -37.1 | -21.8 | 16.0 |
| CC=Cc1ccccc1 + chlorine (ClCl) -> ClCC=Cc1ccccc1 + hydrogen chloride (Cl) | chlorination of a saturated carbon | -27.5 | -27.0 | 19.8 |
| CC=Cc1ccccc1 + methane (C) -> propene (C=CC) + toluene (Cc1ccccc1) | exchange of groups with methane | 6.8 | 4.5 | -3.3 |
| CC=Cc1ccccc1 + nitric acid (O[N+](=O)[O-]) -> CC=Cc1ccccc1[N+](=O)[O-] + water (O) | nitration of the aromatic ring with nitric acid | -27.0 | -25.5 | 18.7 |
| CC=Cc1ccccc1 + bromine (BrBr) -> CC(Br)C(Br)c1ccccc1 | addition of bromine to the C=C bond | -26.2 | -14.3 | 10.5 |
| CC=Cc1ccccc1 + hydrogen ([H][H]) -> CCCc1ccccc1 | hydrogenation of the C=C bond | -25.9 | -17.2 | 12.6 |
| CC=Cc1ccccc1 + hydrogen bromide (Br) -> CC(Br)Cc1ccccc1 | addition of hydrogen bromide to the C=C bond | -15.6 | -4.5 | 3.3 |
| CC=Cc1ccccc1 + hydrogen chloride (Cl) -> CC(Cl)Cc1ccccc1 | addition of hydrogen chloride to the C=C bond | -13.8 | -2.7 | 2.0 |
| C#CCCC(Cl)CF + chlorine (ClCl) -> C#CCC(Cl)C(Cl)CF + hydrogen chloride (Cl) | chlorination of a saturated carbon | -28.4 | -27.2 | 19.9 |
| C#CCCC(Cl)CF + hydrogen ([H][H]) -> C=CCCC(Cl)CF | hydrogenation of the C#C bond to C=C | -40.8 | -31.6 | 23.2 |
| C#CCCC(Cl)CF + chlorine (ClCl) -> C#CC(Cl)CC(Cl)CF + hydrogen chloride (Cl) | chlorination of a saturated carbon | -26.9 | -26.0 | 19.0 |
| C#CCCC(Cl)CF -> C#CCCC=CF + hydrogen chloride (Cl) | loss of hydrogen chloride | 14.8 | 4.1 | -3.0 |
| C#CCCC(Cl)CF -> C#CCC=CCF + hydrogen chloride (Cl) | loss of hydrogen chloride | 15.8 | 5.1 | -3.7 |
| C#CCCC(Cl)CF + water (O) -> C#CCCC(O)CF + hydrogen chloride (Cl) | exchange of chlorine for hydroxyl | 3.1 | 3.8 | -2.8 |
| C#CCCC(Cl)CF + methane (C) -> C#CCCC + FCCCl | exchange of groups with methane | 5.8 | 3.7 | -2.7 |
| C#CCCC(Cl)CF + methane (C) -> ethylacetylene (C#CCC) + CC(Cl)CF | exchange of groups with methane | 2.3 | 0.4 | -0.3 |
| CC(C)C1CC(Cl)NC1NC(=O)c1ccccc1 -> CC(C)C1C=CNC1NC(=O)c1ccccc1 + hydrogen chloride (Cl) | loss of hydrogen chloride | 18.4 | 7.6 | -5.5 |
| CC(C)C1CC(Cl)NC1NC(=O)c1ccccc1 + water (O) -> CC(C)C1CC(Cl)NC1N + benzoic acid (O=C(O)c1ccccc1) | hydrolysis of the C(=O)-N bond | 7.6 | 5.3 | -3.9 |
| CC(C)C1CC(Cl)NC1NC(=O)c1ccccc1 + methane (C) -> CC(C)C1CC(Cl)NC1NC=O + toluene (Cc1ccccc1) | exchange of groups with methane | 9.0 | 5.5 | -4.0 |
| CC(C)C1CC(Cl)NC1NC(=O)c1ccccc1 + chlorine (ClCl) -> CC(C)C1CC(Cl)NC1NC(=O)c1ccccc1Cl + hydrogen chloride (Cl) | chlorination of the aromatic ring | -27.0 | -26.0 | 19.1 |
| CC(C)C1CC(Cl)NC1NC(=O)c1ccccc1 + chlorine (ClCl) -> CC(C)(Cl)C1CC(Cl)NC1NC(=O)c1ccccc1 + hydrogen chloride (Cl) | chlorination of a saturated carbon | -33.6 | -32.3 | 23.7 |
| CC(C)C1CC(Cl)NC1NC(=O)c1ccccc1 + chlorine (ClCl) -> CC(C)C1CC(Cl)NC1NC(=O)c1cccc(Cl)c1 + hydrogen chloride (Cl) | chlorination of the aromatic ring | -27.7 | -27.1 | 19.9 |
| CC(C)C1CC(Cl)NC1NC(=O)c1ccccc1 + nitric acid (O[N+](=O)[O-]) -> CC(C)C1CC(Cl)NC1NC(=O)c1ccccc1[N+](=O)[O-] + water (O) | nitration of the aromatic ring with nitric acid | -25.3 | -23.2 | 17.0 |
| CC(C)C1CC(Cl)NC1NC(=O)c1ccccc1 + water (O) -> CC(C)C1CC(O)NC1NC(=O)c1ccccc1 + hydrogen chloride (Cl) | exchange of chlorine for hydroxyl | 5.5 | 6.1 | -4.5 |
| CC(C)c1coc(C#N)n1 + chlorine (ClCl) -> CC(C)(Cl)c1coc(C#N)n1 + hydrogen chloride (Cl) | chlorination of a saturated carbon | -31.4 | -30.3 | 22.2 |
| CC(C)c1coc(C#N)n1 + methane (C) -> ethane (CC) + CCc1coc(C#N)n1 | exchange of groups with methane | 4.3 | 3.1 | -2.3 |
| CC(C)c1coc(C#N)n1 + chlorine (ClCl) -> CC(CCl)c1coc(C#N)n1 + hydrogen chloride (Cl) | chlorination of a saturated carbon | -28.4 | -27.8 | 20.4 |
| CC(C)c1coc(C#N)n1 + chlorine (ClCl) -> CC(C)c1nc(C#N)oc1Cl + hydrogen chloride (Cl) | chlorination of the aromatic ring | -25.2 | -24.7 | 18.1 |
| CC(C)c1coc(C#N)n1 + water (O) -> CC(C)c1coc(C(N)=O)n1 | addition of water to the C≡N bond | -24.4 | -13.1 | 9.6 |
| CC(C)c1coc(C#N)n1 + nitric acid (O[N+](=O)[O-]) -> CC(C)c1nc(C#N)oc1[N+](=O)[O-] + water (O) | nitration of the aromatic ring with nitric acid | -20.4 | -19.0 | 13.9 |
| CSc1cc(OC(C)=O)n[nH]1 + methane (C) -> ethane (CC) + CSc1cc(OC=O)n[nH]1 | exchange of groups with methane | 10.2 | 10.0 | -7.3 |
| CSc1cc(OC(C)=O)n[nH]1 + chlorine (ClCl) -> CSc1[nH]nc(OC(C)=O)c1Cl + hydrogen chloride (Cl) | chlorination of the aromatic ring | -26.1 | -25.6 | 18.7 |
| CSc1cc(OC(C)=O)n[nH]1 + nitric acid (O[N+](=O)[O-]) -> CSc1[nH]nc(OC(C)=O)c1[N+](=O)[O-] + water (O) | nitration of the aromatic ring with nitric acid | -26.7 | -24.2 | 17.8 |
| CSc1cc(OC(C)=O)n[nH]1 + chlorine (ClCl) -> CSc1cc(OC(=O)CCl)n[nH]1 + hydrogen chloride (Cl) | chlorination of a saturated carbon | -22.0 | -20.9 | 15.3 |
| CSc1cc(OC(C)=O)n[nH]1 + hydrogen peroxide (OO) -> CC(=O)Oc1cc(S(C)=O)[nH]n1 + water (O) | oxidation of the sulfur atom with hydrogen peroxide | -49.4 | -47.5 | 34.8 |
| CSc1cc(OC(C)=O)n[nH]1 + chlorine (ClCl) -> CC(=O)Oc1cc(SCCl)[nH]n1 + hydrogen chloride (Cl) | chlorination of a saturated carbon | -27.2 | -26.1 | 19.1 |
| CSc1cc(OC(C)=O)n[nH]1 + water (O) -> acetic acid (CC(=O)O) + CSc1cc(O)n[nH]1 | hydrolysis of the C(=O)-O bond | -3.2 | -4.3 | 3.1 |